Calculated conformers (isolated molecules, atoms numbered as in the SMILES, hydrogens last, ±0.004 eV):

CCC[C@H]1CC[C@@H](OC)[C@@H]1C#N

{"conformer": "1", "shape": "C1-C2-C3-C4 179°; C2-C3-C4-C5 65°; C6-C7-O8-C9 -171°", "relative_energy_ev": 0.000}
{"conformer": "2", "shape": "C1-C2-C3-C4 62°; C2-C3-C4-C5 61°; C6-C7-O8-C9 -172°", "relative_energy_ev": 0.016}
{"conformer": "3", "shape": "C1-C2-C3-C4 178°; C2-C3-C4-C5 65°; C6-C7-O8-C9 -80°", "relative_energy_ev": 0.018}
{"conformer": "4", "shape": "C1-C2-C3-C4 -63°; C2-C3-C4-C5 180°; C6-C7-O8-C9 -80°", "relative_energy_ev": 0.029}
{"conformer": "5", "shape": "C1-C2-C3-C4 61°; C2-C3-C4-C5 61°; C6-C7-O8-C9 -81°", "relative_energy_ev": 0.035}

COC[C@H](NC(C)=O)c1ccccc1

{"conformer": "1", "shape": "C1-O2-C3-C4 179°; O2-C3-C4-N5 51°; C3-C4-N5-C6 150°; C4-N5-C6-C7 175°; C3-C4-C9-C10 -123°", "relative_energy_ev": 0.000}
{"conformer": "2", "shape": "C1-O2-C3-C4 180°; O2-C3-C4-N5 -54°; C3-C4-N5-C6 168°; C4-N5-C6-C7 -169°; C3-C4-C9-C10 -96°", "relative_energy_ev": 0.017}
{"conformer": "3", "shape": "C1-O2-C3-C4 -69°; O2-C3-C4-N5 -49°; C3-C4-N5-C6 164°; C4-N5-C6-C7 -170°; C3-C4-C9-C10 77°", "relative_energy_ev": 0.023}
{"conformer": "4", "shape": "C1-O2-C3-C4 178°; O2-C3-C4-N5 -174°; C3-C4-N5-C6 80°; C4-N5-C6-C7 173°; C3-C4-C9-C10 -116°", "relative_energy_ev": 0.049}
{"conformer": "5", "shape": "C1-O2-C3-C4 -179°; O2-C3-C4-N5 58°; C3-C4-N5-C6 166°; C4-N5-C6-C7 -15°; C3-C4-C9-C10 95°", "relative_energy_ev": 0.076}

CC#C[C@H](CN)CCCl

{"conformer": "1", "shape": "C3-C4-C5-N6 58°; C4-C5-N6-H16 61°; C3-C4-C7-C8 -61°; C4-C7-C8-Cl9 -65°", "relative_energy_ev": 0.000}
{"conformer": "2", "shape": "C3-C4-C5-N6 57°; C4-C5-N6-H16 62°; C3-C4-C7-C8 -61°; C4-C7-C8-Cl9 -178°", "relative_energy_ev": 0.027}
{"conformer": "3", "shape": "C3-C4-C5-N6 -59°; C4-C5-N6-H16 54°; C3-C4-C7-C8 -62°; C4-C7-C8-Cl9 179°", "relative_energy_ev": 0.042}
{"conformer": "4", "shape": "C3-C4-C5-N6 174°; C4-C5-N6-H16 -162°; C3-C4-C7-C8 -60°; C4-C7-C8-Cl9 -180°", "relative_energy_ev": 0.062}
{"conformer": "5", "shape": "C3-C4-C5-N6 -68°; C4-C5-N6-H16 180°; C3-C4-C7-C8 178°; C4-C7-C8-Cl9 173°", "relative_energy_ev": 0.079}

C#CC[C@H]1C=C(CF)C1

{"conformer": "1", "shape": "C2-C3-C4-C5 70°; C5-C6-C7-F8 126°", "relative_energy_ev": 0.000}
{"conformer": "2", "shape": "C2-C3-C4-C5 -170°; C5-C6-C7-F8 126°", "relative_energy_ev": 0.003}
{"conformer": "3", "shape": "C2-C3-C4-C5 70°; C5-C6-C7-F8 -124°", "relative_energy_ev": 0.006}
{"conformer": "4", "shape": "C2-C3-C4-C5 -50°; C5-C6-C7-F8 -123°", "relative_energy_ev": 0.015}

N#C/C=C/c1onc(S(=O)(=O)CC(=O)/C=N/O)c1/C=N/OC(N)=O

{"conformer": "1", "shape": "C3-C4-C5-O6 7°; N7-C8-S9-O10 171°; C8-S9-C12-C13 -66°; S9-C12-C13-O14 37°; C12-C13-C15-N16 3°", "relative_energy_ev": 0.000}
{"conformer": "2", "shape": "C3-C4-C5-O6 -1°; N7-C8-S9-O10 -97°; C8-S9-C12-C13 78°; S9-C12-C13-O14 -52°; C12-C13-C15-N16 -2°; hydrogen bond N23-H···O11 2.16 Å", "relative_energy_ev": 0.016}
{"conformer": "3", "shape": "C3-C4-C5-O6 -1°; N7-C8-S9-O10 -20°; C8-S9-C12-C13 -60°; S9-C12-C13-O14 88°; C12-C13-C15-N16 -8°", "relative_energy_ev": 0.029}
{"conformer": "4", "shape": "C3-C4-C5-O6 1°; N7-C8-S9-O10 136°; C8-S9-C12-C13 73°; S9-C12-C13-O14 91°; C12-C13-C15-N16 -8°; hydrogen bond N23-H···O10 2.14 Å", "relative_energy_ev": 0.042}
{"conformer": "5", "shape": "C3-C4-C5-O6 159°; N7-C8-S9-O10 -101°; C8-S9-C12-C13 71°; S9-C12-C13-O14 -25°; C12-C13-C15-N16 -3°", "relative_energy_ev": 0.095}

N#C/C=C/c1onc(S(=O)(=O)CC(=O)/C=N/O)c1/C=N\OC(N)=O

{"conformer": "1", "shape": "C3-C4-C5-O6 1°; N7-C8-S9-O10 -174°; C8-S9-C12-C13 -106°; S9-C12-C13-O14 -103°; C12-C13-C15-N16 -1°; hydrogen bond O17-H···O24 2.23 Å", "relative_energy_ev": 0.000}
{"conformer": "2", "shape": "C3-C4-C5-O6 -5°; N7-C8-S9-O10 -118°; C8-S9-C12-C13 170°; S9-C12-C13-O14 86°; C12-C13-C15-N16 -6°", "relative_energy_ev": 0.191}
{"conformer": "3", "shape": "C3-C4-C5-O6 7°; N7-C8-S9-O10 24°; C8-S9-C12-C13 60°; S9-C12-C13-O14 -90°; C12-C13-C15-N16 8°", "relative_energy_ev": 0.192}
{"conformer": "4", "shape": "C3-C4-C5-O6 0°; N7-C8-S9-O10 149°; C8-S9-C12-C13 61°; S9-C12-C13-O14 -96°; C12-C13-C15-N16 10°; hydrogen bond N23-H···O14 2.11 Å", "relative_energy_ev": 0.198}
{"conformer": "5", "shape": "C3-C4-C5-O6 -170°; N7-C8-S9-O10 -46°; C8-S9-C12-C13 69°; S9-C12-C13-O14 -65°; C12-C13-C15-N16 1°", "relative_energy_ev": 0.245}